**Computed geometry (gas phase, Å, at the energy minimum)**

20
C7H9N3O
H -2.34 -2.12 -1.77
C -0.04 -1.34 -0.68
O 0.54 2.30 1.13
N 2.42 1.45 0.01
C -1.12 -0.78 0.00
C 1.20 -0.68 -0.72
H 2.31 3.36 0.91
H 2.52 1.95 -0.86
H -2.28 -3.29 -0.63
N -2.71 -2.40 -0.87
C 0.23 1.08 0.60
C 1.32 0.53 -0.08
H -0.14 -2.30 -1.16
C 1.99 2.33 1.07
C -0.99 0.46 0.66
H -1.83 0.90 1.19
H -3.12 -0.84 0.29
H 2.03 -1.11 -1.24
N -2.34 -1.46 0.12
H 2.35 1.96 2.03

Structure: NNc1ccc2c(c1)OCN2

46
C15H24N2O4Si
C 0.68 0.61 0.87
H -0.36 -0.65 -0.31
C -1.61 2.05 -1.52
N 0.04 -0.65 0.62
H 2.45 -3.85 2.43
C 0.71 -3.97 -0.39
C -0.60 2.86 -1.20
H 2.02 2.92 -1.15
O -3.81 1.88 -4.40
H -0.56 -0.84 2.60
C 1.68 0.96 -0.21
H -0.32 3.66 -1.89
C -2.95 2.89 -4.65
C -0.98 -1.02 1.60
C 0.19 2.77 0.07
H 2.02 -2.18 2.03
H 1.46 -4.76 -0.48
C 1.68 2.47 -0.20
H 1.85 4.87 0.96
C -1.26 -2.50 1.47
O 2.51 2.90 0.86
H 1.33 0.59 -1.18
H -3.98 0.60 -2.76
H -1.91 1.28 -0.82
O -0.25 1.71 0.90
H 1.14 0.55 1.86
Si 0.21 -3.75 1.39
H -0.15 -4.25 -1.00
C 2.77 4.28 0.84
O -2.41 -2.91 1.38
N -2.07 3.11 -3.73
C -3.42 1.42 -3.17
H 1.33 -2.96 3.46
C -0.46 -5.35 2.08
H 0.28 -6.14 2.00
H 1.13 -3.05 -0.79
H 2.67 0.55 -0.02
H -1.91 -0.45 1.52
H 0.09 3.70 0.63
H -0.74 -5.24 3.13
H -3.07 3.41 -5.59
C -2.36 2.16 -2.75
H 3.25 4.57 -0.10
H 3.44 4.49 1.66
C 1.63 -3.12 2.42
H -1.35 -5.65 1.53

Structure: CO[C@H]1C[C@H](NCC(=O)[Si](C)(C)C)O[C@@H]1/C=C/c1cocn1

28
C12H15N
C -3.76 1.01 -1.54
H 4.03 0.48 3.11
C -0.55 0.74 0.29
H -0.10 1.30 1.10
H 1.77 0.70 1.70
H -0.25 -0.93 -1.06
H -4.84 1.19 -3.38
C -4.02 -0.72 -3.29
H 1.86 -1.63 -0.32
H -2.15 -0.31 -1.71
C -4.63 0.44 -2.63
C 3.73 0.12 0.97
C -2.55 0.55 -1.19
C -1.77 1.15 -0.12
H 2.14 -1.16 3.31
H -4.18 1.87 -1.02
C 2.73 -1.12 2.40
H 4.12 -0.58 0.23
C 4.06 -0.35 2.40
H 4.00 1.13 0.68
H -2.22 2.00 0.37
C 1.42 -0.77 0.17
C 0.20 -0.37 -0.25
H 2.86 -2.14 2.02
H 4.98 -0.92 2.56
H -5.59 0.13 -2.22
C 2.24 -0.18 1.26
N -3.53 -1.62 -3.81

Structure: N#CC/C=C/C=C\C=C/C1CCC1

32
C14H15NO2
H -0.40 -0.92 -3.95
C -0.88 2.44 -3.98
H 3.00 -0.14 3.74
C -0.65 0.07 -3.59
H 1.49 -2.37 3.49
H -1.88 -0.93 1.56
C 0.90 -1.70 4.12
C -0.87 -0.72 1.26
N 0.92 -0.39 -0.06
H 0.26 0.36 4.13
O -0.73 -2.10 -2.00
H 2.18 1.38 3.28
C -0.44 -0.71 -0.05
H -0.24 1.04 -5.46
H 1.38 -1.64 5.10
C 0.80 -0.32 3.47
C 2.20 0.30 3.15
C -1.18 -0.94 -1.32
H -1.69 1.64 -0.78
H -2.24 -1.05 -1.05
H -0.09 -2.13 4.24
C -1.06 0.24 -2.27
C -1.30 2.61 -2.66
O 2.51 0.04 1.74
C 0.25 -0.37 2.07
H -0.81 3.30 -4.64
C -0.56 1.17 -4.44
H -1.55 3.59 -2.29
C -1.39 1.51 -1.81
H -0.67 -2.80 -1.34
C 1.29 -0.19 1.22
H 1.48 -0.27 -0.89

Structure: C[C@H]1COc2[nH]c([C@H](O)c3ccccc3)cc21